Computed reaction enthalpies from bond strengths (isolated molecules, 298.15 K, bond dissociation enthalpies in kJ/mol, ±2 kJ/mol)

C=Cc1ccc(C#N)cc1 + chlorine, ClCl → hydrogen chloride, Cl + N#Cc1ccc(C=CCl)cc1: ΔH -119 kJ/mol
  broken: H-C in C=Cc1ccc(C#N)cc1 464, Cl-Cl in chlorine, ClCl 242
  formed: H-Cl in hydrogen chloride, Cl 431, C-Cl in N#Cc1ccc(C=CCl)cc1 394

C=Cc1ccc(F)cc1 + bromine, BrBr → C=C(Br)c1ccc(F)cc1 + hydrogen bromide, Br: ΔH -41 kJ/mol
  broken: C-H in C=Cc1ccc(F)cc1 434, Br-Br in bromine, BrBr 192
  formed: C-Br in C=C(Br)c1ccc(F)cc1 302, H-Br in hydrogen bromide, Br 365

styrene, C=Cc1ccccc1 + chloromethane, CCl → C=Cc1ccc(C)cc1 + hydrogen chloride, Cl: ΔH -41 kJ/mol
  broken: C-H in styrene, C=Cc1ccccc1 473, C-Cl in chloromethane, CCl 350
  formed: C-C in C=Cc1ccc(C)cc1 433, H-Cl in hydrogen chloride, Cl 431

C=Cc1ccncc1 + chloromethane, CCl → methane, C + C=C(Cl)c1ccncc1: ΔH -18 kJ/mol
  broken: H-C in C=Cc1ccncc1 434, C-Cl in chloromethane, CCl 350
  formed: H-C in methane, C 438, C-Cl in C=C(Cl)c1ccncc1 364